Computed heats of reaction (gas phase, 298.15 K, machine-learned potential, ±0.03 eV)

reaction: type | ΔH (eV) | ΔG (eV)
CC(C)(C)C1CCOC1 + chlorine, ClCl ⇌ CC(C)(CCl)C1CCOC1 + hydrogen chloride, Cl: chlorination of a saturated carbon | -1.256 | -1.232
CC(C)(C)C1CCOC1 + methane, C ⇌ isobutane, CC(C)C + CC1CCOC1: exchange of groups with methane | 0.157 | 0.044
CC(C)(C)C1CCOC1 + chlorine, ClCl ⇌ CC(C)(C)C1COCC1Cl + hydrogen chloride, Cl: chlorination of a saturated carbon | -1.317 | -1.285
CC(C)C1CC(F)CO1 + chlorine, ClCl ⇌ CC(C)C1OCC(F)C1Cl + hydrogen chloride, Cl: chlorination of a saturated carbon | -1.246 | -1.202
CC(C)C1CC(F)CO1 + chlorine, ClCl ⇌ CC(C)C1(Cl)CC(F)CO1 + hydrogen chloride, Cl: chlorination of a saturated carbon | -1.526 | -1.468
CC(C)C1CC(F)CO1 + methane, C ⇌ ethane, CC + CCC1CC(F)CO1: exchange of groups with methane | 0.187 | 0.138
CC(C)C1CC(F)CO1 + methane, C ⇌ CC1CC(F)CO1 + propane, CCC: exchange of groups with methane | 0.189 | 0.107
CC(C)C1CC(O)CO1 ⇌ CC(C)C1CC=CO1 + water, O: loss of water | 0.289 | -0.222
CC(C)C1CC(O)CO1 + methane, C ⇌ ethane, CC + CCC1CC(O)CO1: exchange of groups with methane | 0.175 | 0.114
CC(C)C1CC(O)CO1 ⇌ CC(C)C1C=CCO1 + water, O: loss of water | 0.448 | -0.077
CC(C)C1CC(O)CO1 + methane, C ⇌ CC1CC(O)CO1 + propane, CCC: exchange of groups with methane | 0.183 | 0.082
CC(C)C1COC(F)C1 + chlorine, ClCl ⇌ CC(C)C1COC(F)C1Cl + hydrogen chloride, Cl: chlorination of a saturated carbon | -1.197 | -1.160
CC(C)C1COC(F)C1 + chlorine, ClCl ⇌ CC(CCl)C1COC(F)C1 + hydrogen chloride, Cl: chlorination of a saturated carbon | -1.222 | -1.196
CC(C)C1COC(F)C1 + methane, C ⇌ ethane, CC + CCC1COC(F)C1: exchange of groups with methane | 0.194 | 0.140